# Bond dissociation enthalpy by substituent (computed, isolated molecules, 298.15 K, ±0.6 kcal/mol)

substituent,molecule,product,bond dissociation enthalpy (kcal/mol)
hydroxymethyl,C#Cc1cccc(NC(=O)CCO)c1,C#Cc1[c]c(NC(=O)CCO)ccc1 + [H],114.4
ethynyl,C#CCC(=O)Nc1cccc(C#C)c1,C#CCC(=O)Nc1[c]c(C#C)ccc1 + [H],114.5
carbamoyl,C#Cc1cccc(NC(=O)CC(N)=O)c1,C#Cc1[c]c(NC(=O)CC(N)=O)ccc1 + [H],114.7
acetyl,C#Cc1cccc(NC(=O)CC(C)=O)c1,C#Cc1[c]c(NC(=O)CC(C)=O)ccc1 + [H],114.8
phenyl,C#Cc1cccc(NC(=O)Cc2ccccc2)c1,C#Cc1[c]c(NC(=O)Cc2ccccc2)ccc1 + [H],114.6
cyclopropyl,C#Cc1cccc(NC(=O)CC2CC2)c1,C#Cc1[c]c(NC(=O)CC2CC2)ccc1 + [H],114.3
hydroxy,C#Cc1cccc(NC(=O)CO)c1,C#Cc1[c]c(NC(=O)CO)ccc1 + [H],114.6
vinyl,C#Cc1cccc(NC(=O)CC=C)c1,C#Cc1[c]c(NC(=O)CC=C)ccc1 + [H],114.4